## Calculated conformers of O=C(c1nnsn1)[C@]12C[C@H](CO)[C@@]13CCC[C@H](F)C[C@@H]3CS2 (gas phase, atoms numbered as in the SMILES, hydrogens last, ±0.4 kJ/mol)

conformer: shape, ΔE (kJ/mol)
1: O1-C2-C3-N4 175°; O1-C2-C8-C9 114°; C9-C10-C11-O12 9°; C10-C11-O12-H28 -162°, 0.00
2: O1-C2-C3-N4 8°; O1-C2-C8-C9 108°; C9-C10-C11-O12 124°; C10-C11-O12-H28 75°, 1.54
3: O1-C2-C3-N4 -179°; O1-C2-C8-C9 110°; C9-C10-C11-O12 70°; C10-C11-O12-H28 67°, 2.94
4: O1-C2-C3-N4 6°; O1-C2-C8-C9 109°; C9-C10-C11-O12 80°; C10-C11-O12-H28 72°, 4.55
5: O1-C2-C3-N4 177°; O1-C2-C8-C9 113°; C9-C10-C11-O12 8°; C10-C11-O12-H28 -161°, 5.65